# Tautomeric equilibria, computed (gas phase, 298.15 K, ±2 kJ/mol)

tautomer A              tautomer B              ΔH (A to B) (kJ/mol)  ΔG (A to B) (kJ/mol)
CCNC1CC(Cl)C(C(=N)O)C1  CCNC1CC(Cl)C(C(N)=O)C1  -56                   -58
CCNC1CC(=C(N)O)C(Cl)C1  CCNC1CC(Cl)C(C(N)=O)C1  -84                   -82
CCNN=c1ccs[nH]1         CCNNc1ccsn1             -59                   -59